Computed electron affinities of radicals (gas phase, 298.15 K, ±0.5 kcal/mol)

| radical | anion | electron affinity (kcal/mol) |
| --- | --- | --- |
| CCC=NC[N]C(C)=O | CCC=NC[N-]C(C)=O | 63.8 |
| [CH2]C(=O)NCN=CCC | [CH2-]C(=O)NCN=CCC | 39.1 |
| [CH2]C(=O)OCN=C=N | [CH2-]C(=O)OCN=C=N | 49.4 |
| [O]Cc1cnnnc1 | [O-]Cc1cnnnc1 | 67.0 |
| [CH2]C(=O)OCC(N)CF | [CH2-]C(=O)OCC(N)CF | 49.0 |
| CC(=O)OCC([NH])CF | CC(=O)OCC([NH-])CF | 32.8 |